Calculated electron affinities of radicals (isolated molecules, 298.15 K, from a machine-learned potential, ±2 kJ/mol):

radical	anion	electron affinity (kJ/mol)
CC(C)[CH]C(=O)C=CCC(N)=O	CC(C)[CH-]C(=O)C=CCC(N)=O	247
CC(C)CC(=O)C=C[CH]C(N)=O	CC(C)CC(=O)C=C[CH-]C(N)=O	236
CC(C)CC(=O)C=CCC([NH])=O	CC(C)CC(=O)C=CCC([NH-])=O	317